Conformers (computed, gas phase, atoms numbered as in the SMILES, hydrogens last, ±0.4 kJ/mol)

C#C[C@@H](Cl)C[Si](C)(C)C

| conformer | shape | ΔE (kJ/mol) |
| --- | --- | --- |
| 1 | C2-C3-C5-Si6 62°; C3-C5-Si6-C7 -85° | 0.00 |
| 2 | C2-C3-C5-Si6 177°; C3-C5-Si6-C7 -35° | 1.97 |
| 3 | C2-C3-C5-Si6 -70°; C3-C5-Si6-C7 156° | 4.21 |

CC(=O)[C@@H](N)CC1CCC1

| conformer | shape | ΔE (kJ/mol) |
| --- | --- | --- |
| 1 | C1-C2-C4-N5 172°; C2-C4-N5-H15 -66°; C2-C4-C6-C7 171°; C4-C6-C7-C8 -173° | 0.00 |
| 2 | C1-C2-C4-N5 150°; C2-C4-N5-H15 156°; C2-C4-C6-C7 172°; C4-C6-C7-C8 -68° | 3.56 |
| 3 | C1-C2-C4-N5 171°; C2-C4-N5-H15 46°; C2-C4-C6-C7 168°; C4-C6-C7-C8 -77° | 3.83 |
| 4 | C1-C2-C4-N5 166°; C2-C4-N5-H15 52°; C2-C4-C6-C7 171°; C4-C6-C7-C8 180° | 4.53 |
| 5 | C1-C2-C4-N5 -173°; C2-C4-N5-H15 -147°; C2-C4-C6-C7 -60°; C4-C6-C7-C8 -78° | 5.27 |

CSCOC(=O)CC(F)(F)F

| conformer | shape | ΔE (kJ/mol) |
| --- | --- | --- |
| 1 | C1-S2-C3-O4 -73°; S2-C3-O4-C5 103°; C3-O4-C5-O6 4°; O4-C5-C7-C8 100°; C5-C7-C8-F9 -177° | 0.00 |
| 2 | C1-S2-C3-O4 -68°; S2-C3-O4-C5 173°; C3-O4-C5-O6 4°; O4-C5-C7-C8 76°; C5-C7-C8-F9 174° | 1.77 |
| 3 | C1-S2-C3-O4 -71°; S2-C3-O4-C5 -179°; C3-O4-C5-O6 0°; O4-C5-C7-C8 172°; C5-C7-C8-F9 -59° | 3.27 |
| 4 | C1-S2-C3-O4 71°; S2-C3-O4-C5 179°; C3-O4-C5-O6 1°; O4-C5-C7-C8 96°; C5-C7-C8-F9 -179° | 4.48 |
| 5 | C1-S2-C3-O4 70°; S2-C3-O4-C5 174°; C3-O4-C5-O6 2°; O4-C5-C7-C8 77°; C5-C7-C8-F9 173° | 4.64 |

C=C(C)[C@@H](O)/C=C/C(=O)C#CC

| conformer | shape | ΔE (kJ/mol) |
| --- | --- | --- |
| 1 | C1-C2-C4-O5 120°; C2-C4-O5-H19 -58°; C2-C4-C6-C7 -119°; C6-C7-C8-O9 -179° | 0.00 |
| 2 | C1-C2-C4-O5 132°; C2-C4-O5-H19 -179°; C2-C4-C6-C7 -111°; C6-C7-C8-O9 179° | 2.51 |
| 3 | C1-C2-C4-O5 119°; C2-C4-O5-H19 -57°; C2-C4-C6-C7 -120°; C6-C7-C8-O9 0° | 3.89 |
| 4 | C1-C2-C4-O5 125°; C2-C4-O5-H19 -59°; C2-C4-C6-C7 31°; C6-C7-C8-O9 180° | 3.90 |
| 5 | C1-C2-C4-O5 131°; C2-C4-O5-H19 178°; C2-C4-C6-C7 116°; C6-C7-C8-O9 179° | 5.06 |